Computed enthalpies of isomers (gas phase, 298.15 K):

C13H23FNO5P (±1.3 kJ/mol):

isomer: ΔH relative to the lowest isomer listed (kJ/mol)
- CO[C@H]1CO[C@@H]2OC[C@H](NO)C[C@@]2([P@](C)[C@H](F)C(C)=O)C1: 16.4
- CO[C@H]1CO[C@H]2OC[C@H](NO)C[C@]2([P@@](C)[C@@H](F)C(C)=O)C1: 8.9
- CO[C@H]1CO[C@H]2OC[C@@H](NO)C[C@@]2([P@](C)[C@@H](F)C(C)=O)C1: 4.1
- CO[C@H]1CO[C@H]2OC[C@@H](NO)C[C@@]2([P@](C)[C@H](F)C(C)=O)C1: 0.0

C4H7NO2S (±0.8 kJ/mol):

- CS[C@H]1N[C@H]1C(=O)O: 7.0
- CS[C@H]1N[C@@H]1C(=O)O: 0.0

C6H7BrO2 (±0.8 kJ/mol):

- C=C(C=O)CO/C=C/Br: 4.1
- C=C(C=O)CO/C=C\Br: 0.0

C17H15Cl (±1.2 kJ/mol):

- Clc1ccc(/C=C\C=C/Cc2ccccc2)cc1: 15.6
- Clc1ccc(/C=C\C=C\Cc2ccccc2)cc1: 6.8
- Clc1ccc(/C=C/C=C\Cc2ccccc2)cc1: 5.2
- Clc1ccc(/C=C/C=C/Cc2ccccc2)cc1: 0.0

C8H11NO (±0.8 kJ/mol):

- C=CC(=C)/C=C/NC(C)=O: 3.8
- C=CC(=C)/C=C\NC(C)=O: 0.0

C8H13N5S (±3 kJ/mol):

- C(=C\N1CCCCSC1)/c1nn[nH]n1: 68.2
- c1cnc(NC[C@H]2CCSCN2)nn1: 0.0

C11H12BClO3 (±1.1 kJ/mol):

- C=C[C@H](O/C=C/c1ccc(Cl)cc1)B(O)O: 4.7
- C=C[C@H](O/C=C\c1ccc(Cl)cc1)B(O)O: 0.0

C7H8O2 (±1.7 kJ/mol):

- OOCc1ccccc1: 202.4
- CC#CC(=O)CCC=O: 128.7
- CC#C[C@H]1CCOC1=O: 74.5
- CC(=O)Cc1ccco1 (2-(2-oxopropyl)furan): 0.0